Electron affinities of radicals, calculated (gas phase, 298.15 K, ±0.5 kcal/mol)

radical                   anion                      electron affinity (kcal/mol)
O=C(C[N+](=O)[O-])[N]CBr  O=C(C[N+](=O)[O-])[N-]CBr  93.9